Computed electron affinities of radicals (gas phase, 298.15 K, ±0.02 eV):

radical: anion | electron affinity (eV)
[NH]c1ccc(N2C(=O)CC(=O)NC2=O)cc1: [NH-]c1ccc(N2C(=O)CC(=O)NC2=O)cc1 | 2.066
N#C[CH]N1C(=O)CC(=O)NC1=O: N#C[CH-]N1C(=O)CC(=O)NC1=O | 2.184
O=C(O)[CH]N1C(=O)CC(=O)NC1=O: O=C(O)[CH-]N1C(=O)CC(=O)NC1=O | 2.410
[CH2]S(=O)(=O)N1C(=O)CC(=O)NC1=O: [CH2-]S(=O)(=O)N1C(=O)CC(=O)NC1=O | 3.277
Nc1ccc(N2C(=O)[CH]C(=O)NC2=O)cc1: Nc1ccc(-n2c(=O)[cH-]c(=O)[nH]c2=O)cc1 | 3.409
COc1ccc(N2C(=O)[CH]C(=O)NC2=O)cc1: COc1ccc(-n2c(=O)[cH-]c(=O)[nH]c2=O)cc1 | 3.463
C[Si](C)(C)N1C(=O)[CH]C(=O)NC1=O: C[Si](C)(C)n1c(=O)[cH-]c(=O)[nH]c1=O | 3.497
NCN1C(=O)[CH]C(=O)NC1=O: NCn1c(=O)[cH-]c(=O)[nH]c1=O | 3.513
COC(=O)N1C(=O)[CH]C(=O)NC1=O: COC(=O)n1c(=O)[cH-]c(=O)[nH]c1=O | 3.655
[O]B(O)N1C(=O)CC(=O)NC1=O: O=C1CC(=O)N(B([O-])O)C(=O)N1 | 3.712
NC(=O)N1C(=O)[CH]C(=O)NC1=O: NC(=O)n1c(=O)[cH-]c(=O)[nH]c1=O | 3.773
CS(=O)(=O)N1C(=O)[CH]C(=O)NC1=O: CS(=O)(=O)n1c(=O)[cH-]c(=O)[nH]c1=O | 3.820
N#CCN1C(=O)[CH]C(=O)NC1=O: N#CCn1c(=O)[cH-]c(=O)[nH]c1=O | 3.826
N#Cc1ccc(N2C(=O)[CH]C(=O)NC2=O)cc1: N#Cc1ccc(-n2c(=O)[cH-]c(=O)[nH]c2=O)cc1 | 3.848
O=C(O)CN1C(=O)[CH]C(=O)NC1=O: O=C(O)Cn1c(=O)[cH-]c(=O)[nH]c1=O | 3.930
O=C1[CH]C(=O)N(B(O)O)C(=O)N1: O=c1[cH-]c(=O)n(B(O)O)c(=O)[nH]1 | 4.016
[O]C(=O)CN1C(=O)CC(=O)NC1=O: O=C([O-])CN1C(=O)CC(=O)NC1=O | 4.161
Nc1ccc(N2C(=O)CC(=O)[N]C2=O)cc1: Nc1ccc(N2C(=O)CC(=O)[N-]C2=O)cc1 | 4.199
COc1ccc(N2C(=O)CC(=O)[N]C2=O)cc1: COc1ccc(N2C(=O)CC(=O)[N-]C2=O)cc1 | 4.256
C[Si](C)(C)N1C(=O)CC(=O)[N]C1=O: C[Si](C)(C)N1C(=O)CC(=O)[N-]C1=O | 4.320
NCN1C(=O)CC(=O)[N]C1=O: NCN1C(=O)CC(=O)[N-]C1=O | 4.321
COC(=O)N1C(=O)CC(=O)[N]C1=O: COC(=O)N1C(=O)CC(=O)[N-]C1=O | 4.537
NC(=O)N1C(=O)CC(=O)[N]C1=O: NC(=O)N1C(=O)CC(=O)[N-]C1=O | 4.601
N#Cc1ccc(N2C(=O)CC(=O)[N]C2=O)cc1: N#Cc1ccc(N2C(=O)CC(=O)[N-]C2=O)cc1 | 4.655
N#CCN1C(=O)CC(=O)[N]C1=O: N#CCN1C(=O)CC(=O)[N-]C1=O | 4.665
CS(=O)(=O)N1C(=O)CC(=O)[N]C1=O: CS(=O)(=O)N1C(=O)CC(=O)[N-]C1=O | 4.703
O=C(O)CN1C(=O)CC(=O)[N]C1=O: O=C(O)CN1C(=O)CC(=O)[N-]C1=O | 4.741
O=C1CC(=O)N(B(O)O)C(=O)[N]1: O=C1CC(=O)N(B(O)O)C(=O)[N-]1 | 4.787